## Isomers (computed, gas phase, 298.15 K)

### C7H9NO2 (±0.2 kcal/mol)

| isomer | enthalpy above the lowest of these (kcal/mol) |
| --- | --- |
| N#CCC(=O)/C=C\CCO | 0.6 |
| N#CCC(=O)/C=C/CCO | 0.0 |

### C4H7FN2O3 (±0.5 kcal/mol)

| isomer | enthalpy above the lowest of these (kcal/mol) |
| --- | --- |
| CN(C[N+](=O)[O-])C(=O)CF | 1.7 |
| CN(CF)C(=O)C[N+](=O)[O-] | 0.0 |

### C17H17N5O (±1 kcal/mol)

| isomer | enthalpy above the lowest of these (kcal/mol) |
| --- | --- |
| C[C@](C(N)=O)(c1ncncn1)c1cc(CN)cc2ccccc12 | 1.2 |
| OCCNNc1cccnc1/N=N/c1cccc2ccccc12 | 68.2 |
| CN(c1cccnc1)c1cnc2cc(CN)c(C(N)=O)cc2c1 | 10.9 |
| Cc1cc(C(=O)Nc2ncnc3ccncc23)cc(C(C)C)n1 | 0.0 |
| O=C(Nc1cccc2cnncc12)c1[nH]nc2c1CCCCC2 | 30.4 |